**Proton affinities, computed (isolated molecules, 298.15 K, from a machine-learned potential, ±2 kJ/mol)**

FC(F)(F)c1ccnc(C2CC2)c1

| ion formed | atom | proton affinity (kJ/mol) |
| --- | --- | --- |
| FC(F)(F)c1cc[nH+]c(C2CC2)c1 | N | 918 |

ON=C(CC1CO1)C(F)(F)F

| ion formed | atom | proton affinity (kJ/mol) |
| --- | --- | --- |
| O[NH+]=C(CC1CO1)C(F)(F)F | N | 844 |
| ON=C(CC1C[OH+]1)C(F)(F)F | O | 815 |

C=CC=CC=CCCO

| ion formed | atom | proton affinity (kJ/mol) |
| --- | --- | --- |
| C=CC=CC=CCC[OH2+] | O | 819 |

O=C(O)CC=C=CCO

| ion formed | atom | proton affinity (kJ/mol) |
| --- | --- | --- |
| OCC=C=CCC(O)=[OH+] | O | 880 |
| O=C(O)CC=C=CC[OH2+] | O | 879 |

CC(=O)NC1COOC1

| ion formed | atom | proton affinity (kJ/mol) |
| --- | --- | --- |
| CC(=[OH+])NC1COOC1 | O | 897 |

CC=NCC(F)(F)F

| ion formed | atom | proton affinity (kJ/mol) |
| --- | --- | --- |
| CC=[NH+]CC(F)(F)F | N | 891 |